Computed reaction thermochemistry (isolated molecules, 298.15 K, machine-learned potential, ±0.7 kcal/mol)

reaction: reaction enthalpy (kcal/mol)
CCCC=CC(=O)CS(C)(=O)=O + Br ⇌ CCCCC(Br)C(=O)CS(C)(=O)=O: -11.8
CCCC=CC(=O)C[N+](=O)[O-] + Br ⇌ CCCCC(Br)C(=O)C[N+](=O)[O-]: -12.6
CN(C)CC(=O)C=CCC#N + ClCl ⇌ CN(CCl)CC(=O)C=CCC#N + Cl: -33.6